Tautomers (calculated, isolated molecules, 298.15 K, machine-learned potential, ±0.5 kcal/mol)

| tautomer A | tautomer B | ΔH (A to B) (kcal/mol) | ΔG (A to B) (kcal/mol) |
| --- | --- | --- | --- |
| CC(=O)OCC(=O)NCF | CC(=O)OCC(O)=NCF | 12.9 | 13.4 |
| CC(=O)OCC(=O)NCF | CC(=O)OC=C(O)NCF | 23.1 | 23.2 |
| CC(=O)OCC(=O)NCF | C=C(O)OCC(=O)NCF | 25.6 | 26.5 |
| CC(=O)OCC(=O)NCF | C=C(O)OC=C(O)NCF | 48.0 | 48.9 |
| CC(=O)OCC(=O)NCN | C=C(O)OCC(=O)NCN | 26.5 | 28.0 |
| CC(=O)OCC(=O)NCN | C=C(O)OCC(O)=NCN | 37.2 | 39.2 |
| CC(=O)OCC(=O)NCN | C=C(O)OC=C(O)NCN | 50.4 | 51.7 |
| CC(=O)OCC(=O)NCN | CC(=O)OCC(O)=NCN | 12.5 | 13.5 |
| CC(=O)OCC(=O)NCN(C)C | C=C(O)OCC(O)=NCN(C)C | 37.7 | 38.6 |
| CC(=O)OCC(=O)NCN(C)C | C=C(O)OCC(=O)NCN(C)C | 25.9 | 26.5 |
| CC(=O)OCC(=O)NCN(C)C | CC(=O)OCC(O)=NCN(C)C | 9.9 | 10.8 |
| CC(=O)OCC(=O)NCN(C)C | C=C(O)OC=C(O)NCN(C)C | 50.7 | 50.9 |
| CC(=O)OCC(=O)NCS(C)(=O)=O | CC(=O)OC=C(O)NCS(C)(=O)=O | 27.2 | 25.8 |
| CC(=O)OCC(=O)NCS(C)(=O)=O | C=C(O)OCC(O)=NCS(C)(=O)=O | 38.8 | 39.4 |
| CC(=O)OCC(=O)NCS(C)(=O)=O | CC(=O)OCC(O)=NCS(C)(=O)=O | 13.4 | 13.0 |
| CC(=O)OCC(=O)NCS(C)(=O)=O | C=C(O)OC=C(O)NCS(C)(=O)=O | 54.0 | 54.0 |
| CC(=O)OCNC(=O)CBr | C=C(O)OCNC(O)=CBr | 49.2 | 49.8 |
| CC(=O)OCNC(=O)CBr | CC(=O)OCNC(O)=CBr | 21.5 | 21.9 |
| CC(=O)OCNC(=O)CBr | C=C(O)OCN=C(O)CBr | 41.6 | 42.6 |
| CC(=O)OCNC(=O)CBr | CC(=O)OCN=C(O)CBr | 15.3 | 15.8 |
| CC(=O)OCNC(=O)CC#N | C=C(O)OCN=C(O)CC#N | 41.9 | 43.1 |
| CC(=O)OCNC(=O)CC#N | C=C(O)OCNC(O)=CC#N | 44.0 | 44.7 |
| CC(=O)OCNC(=O)CC#N | CC(=O)OCN=C(O)CC#N | 15.3 | 15.8 |
| CC(=O)OCNC(=O)CC#N | C=C(O)OCNC(=O)CC#N | 27.3 | 28.2 |
| CC(=O)OCNC(=O)CC(C)(C)C | C=C(O)OCNC(O)=CC(C)(C)C | 54.0 | 54.5 |
| CC(=O)OCNC(=O)CC(C)(C)C | CC(=O)OCNC(O)=CC(C)(C)C | 25.4 | 25.8 |
| CC(=O)OCNC(=O)CC(C)(C)C | C=C(O)OCN=C(O)CC(C)(C)C | 40.4 | 41.7 |
| CC(=O)OCNC(=O)CC(C)(C)C | CC(=O)OCN=C(O)CC(C)(C)C | 13.9 | 14.6 |
| CC(=O)OCNC(=O)CC(F)(F)F | C=C(O)OCNC(O)=CC(F)(F)F | 47.3 | 47.7 |
| CC(=O)OCNC(=O)CC(F)(F)F | CC(=O)OCNC(O)=CC(F)(F)F | 19.5 | 19.6 |
| CC(=O)OCNC(=O)CC(F)(F)F | C=C(O)OCN=C(O)CC(F)(F)F | 40.6 | 41.6 |
| CC(=O)OCNC(=O)CC(F)(F)F | CC(=O)OCN=C(O)CC(F)(F)F | 13.1 | 13.7 |